Calculated conformers (isolated molecules, atoms numbered as in the SMILES, hydrogens last, from a machine-learned potential, ±0.1 kcal/mol)

C[C@H]1CCC[C@H]2C[C@H](C(F)F)[C@@]21NC(=O)C#Cc1ncncn1

conformer: shape, energy above the lowest (kcal/mol)
1: C7-C8-C9-F10 -47°; C8-C12-N13-C14 -59°; C12-N13-C14-O15 2°; C1 on C2 equatorial; C7 on C6 equatorial; C8 on C12 equatorial; N13 on C12 axial, 0.00
2: C7-C8-C9-F10 -46°; C8-C12-N13-C14 -66°; C12-N13-C14-O15 -170°; C1 on C2 equatorial; C7 on C6 equatorial; C8 on C12 equatorial; N13 on C12 axial, 1.58
3: C7-C8-C9-F10 -47°; C8-C12-N13-C14 -64°; C12-N13-C14-O15 -174°; C1 on C2 equatorial; C7 on C6 equatorial; C8 on C12 equatorial; N13 on C12 axial, 1.60
4: C7-C8-C9-F10 -167°; C8-C12-N13-C14 -66°; C12-N13-C14-O15 -170°; C1 on C2 equatorial; C7 on C6 equatorial; C8 on C12 equatorial; N13 on C12 axial, 2.10
5: C7-C8-C9-F10 -169°; C8-C12-N13-C14 16°; C12-N13-C14-O15 1°; C1 on C2 equatorial; C7 on C6 equatorial; C8 on C12 equatorial; N13 on C12 axial, 3.73

C[C@H]1CCC[C@@H]2C[C@H](C(F)F)[C@]21NC(=O)C#Cc1ncncn1

1: C7-C8-C9-F10 -42°; C8-C12-N13-C14 78°; C12-N13-C14-O15 1°, 0.00
2: C7-C8-C9-F10 167°; C8-C12-N13-C14 85°; C12-N13-C14-O15 -8°, 1.33
3: C7-C8-C9-F10 167°; C8-C12-N13-C14 85°; C12-N13-C14-O15 -9°, 1.38
4: C7-C8-C9-F10 65°; C8-C12-N13-C14 82°; C12-N13-C14-O15 179°, 2.69
5: C7-C8-C9-F10 165°; C8-C12-N13-C14 90°; C12-N13-C14-O15 169°, 2.73

O=Cc1cc([N+](=O)[O-])cc(S)n1

1: O1-C2-C3-C4 1°; C4-C5-N6-O7 1°; C9-C10-S11-H16 179°, 0.00
2: O1-C2-C3-C4 1°; C4-C5-N6-O7 0°; C9-C10-S11-H16 0°, 0.76
3: O1-C2-C3-C4 -180°; C4-C5-N6-O7 179°; C9-C10-S11-H16 179°, 3.31

CO[C@]1(NS(=O)(=O)[C@H]2CCCCCS2)CCC[C@H]1[Si](C)(C)C

1: C1-O2-C3-N4 -47°; O2-C3-N4-S5 -62°; C3-N4-S5-O6 140°; N4-S5-C8-C9 173°; C17-C18-Si19-C20 61°, 0.00
2: C1-O2-C3-N4 -70°; O2-C3-N4-S5 -91°; C3-N4-S5-O6 -42°; N4-S5-C8-C9 -75°; C17-C18-Si19-C20 -167°, 1.21
3: C1-O2-C3-N4 109°; O2-C3-N4-S5 -58°; C3-N4-S5-O6 -40°; N4-S5-C8-C9 50°; C17-C18-Si19-C20 -51°, 2.58
4: C1-O2-C3-N4 -47°; O2-C3-N4-S5 -60°; C3-N4-S5-O6 144°; N4-S5-C8-C9 -177°; C17-C18-Si19-C20 59°, 2.81
5: C1-O2-C3-N4 169°; O2-C3-N4-S5 -75°; C3-N4-S5-O6 170°; N4-S5-C8-C9 145°; C17-C18-Si19-C20 52°, 4.41